Conformers, computed (gas phase, atoms numbered as in the SMILES, hydrogens last, ±0.4 kJ/mol)

C=C[C@@H](S/C=C\C(=O)OC)[S@](C)=O:

conformer,shape,relative energy (kJ/mol)
1,C1-C2-C3-S4 116°; C2-C3-S4-C5 61°; C3-S4-C5-C6 -176°; C5-C6-C7-O8 -1°; C6-C7-O9-C10 180°,0.00
2,C1-C2-C3-S4 126°; C2-C3-S4-C5 -62°; C3-S4-C5-C6 -177°; C5-C6-C7-O8 -1°; C6-C7-O9-C10 180°,5.47
3,C1-C2-C3-S4 1°; C2-C3-S4-C5 -80°; C3-S4-C5-C6 -179°; C5-C6-C7-O8 0°; C6-C7-O9-C10 -180°,6.03
4,C1-C2-C3-S4 -1°; C2-C3-S4-C5 -163°; C3-S4-C5-C6 179°; C5-C6-C7-O8 -179°; C6-C7-O9-C10 -179°,6.10
5,C1-C2-C3-S4 118°; C2-C3-S4-C5 -174°; C3-S4-C5-C6 180°; C5-C6-C7-O8 -1°; C6-C7-O9-C10 -180°,6.12

O=S(=O)(N[C@@H]1CCC[C@@H](OCC2CC2)C1)[C@@]12CCO[C@@]13C[C@H]3CC2:

conformer,shape,relative energy (kJ/mol)
1,O1-S2-N4-C5 -26°; S2-N4-C5-C6 -125°; C8-C9-O10-C11 -164°; C9-O10-C11-C12 -177°; O10-C11-C12-C13 -80°; N4 on C5 equatorial; O10 on C9 axial,0.00
2,O1-S2-N4-C5 -7°; S2-N4-C5-C6 -155°; C8-C9-O10-C11 -172°; C9-O10-C11-C12 175°; O10-C11-C12-C13 -81°; N4 on C5 equatorial; O10 on C9 axial,1.37
3,O1-S2-N4-C5 -91°; S2-N4-C5-C6 -166°; C8-C9-O10-C11 -68°; C9-O10-C11-C12 -164°; O10-C11-C12-C13 -32°; N4 on C5 equatorial; O10 on C9 axial,2.15
4,O1-S2-N4-C5 -175°; S2-N4-C5-C6 -77°; C8-C9-O10-C11 -66°; C9-O10-C11-C12 -161°; O10-C11-C12-C13 40°; N4 on C5 equatorial; O10 on C9 axial,3.30
5,O1-S2-N4-C5 -60°; S2-N4-C5-C6 -167°; C8-C9-O10-C11 -69°; C9-O10-C11-C12 108°; O10-C11-C12-C13 148°; N4 on C5 equatorial; O10 on C9 axial,5.98

O=S(=O)(N[C@@H]1CCC[C@@H](OCC2CC2)C1)[C@@]12CCO[C@]13C[C@@H]3CC2:

conformer,shape,relative energy (kJ/mol)
1,O1-S2-N4-C5 86°; S2-N4-C5-C6 -143°; C8-C9-O10-C11 -175°; C9-O10-C11-C12 177°; O10-C11-C12-C13 152°; N4 on C5 equatorial; O10 on C9 axial,0.00
2,O1-S2-N4-C5 -79°; S2-N4-C5-C6 -105°; C8-C9-O10-C11 -175°; C9-O10-C11-C12 -98°; O10-C11-C12-C13 -68°; N4 on C5 equatorial; O10 on C9 axial; hydrogen bond N4-H···O19 2.23 Å,3.46
3,O1-S2-N4-C5 -16°; S2-N4-C5-C6 -77°; C8-C9-O10-C11 -178°; C9-O10-C11-C12 56°; O10-C11-C12-C13 140°; N4 on C5 equatorial; O10 on C9 axial,5.66
4,O1-S2-N4-C5 -11°; S2-N4-C5-C6 -156°; C8-C9-O10-C11 -70°; C9-O10-C11-C12 -64°; O10-C11-C12-C13 165°; N4 on C5 equatorial; O10 on C9 axial,10.77
5,O1-S2-N4-C5 10°; S2-N4-C5-C6 -95°; C8-C9-O10-C11 -140°; C9-O10-C11-C12 -76°; O10-C11-C12-C13 162°; N4 on C5 equatorial; O10 on C9 axial,12.17

C=C(/C=C\C(=O)O)[N+](=O)[O-]:

conformer,shape,relative energy (kJ/mol)
1,C1-C2-C3-C4 36°; C3-C4-C5-O6 -17°; C4-C5-O7-H15 -180°; C1-C2-N8-O9 3°,0.00
2,C1-C2-C3-C4 49°; C3-C4-C5-O6 -161°; C4-C5-O7-H15 178°; C1-C2-N8-O9 178°,7.26
3,C1-C2-C3-C4 -40°; C3-C4-C5-O6 41°; C4-C5-O7-H15 6°; C1-C2-N8-O9 -4°,21.34
4,C1-C2-C3-C4 82°; C3-C4-C5-O6 -129°; C4-C5-O7-H15 3°; C1-C2-N8-O9 -146°; hydrogen bond O7-H···O9 1.95 Å,21.76

C=C(C)C[C@@H](F)C1CCC1:

conformer,shape,relative energy (kJ/mol)
1,C1-C2-C4-C5 115°; C2-C4-C5-F6 175°; C4-C5-C7-C8 -64°,0.00
2,C1-C2-C4-C5 112°; C2-C4-C5-F6 70°; C4-C5-C7-C8 -170°,2.41
3,C1-C2-C4-C5 115°; C2-C4-C5-F6 172°; C4-C5-C7-C8 77°,3.58
4,C1-C2-C4-C5 -10°; C2-C4-C5-F6 167°; C4-C5-C7-C8 -66°,4.51
5,C1-C2-C4-C5 -113°; C2-C4-C5-F6 -72°; C4-C5-C7-C8 74°,4.71

CP(C)[C@@](O)(Cc1ccc([N+](=O)[O-])c(C#N)c1)C[C@@H]1CS[C@@H](Cl)C1:

conformer,shape,relative energy (kJ/mol)
1,C1-P2-C4-O5 -31°; P2-C4-O5-H31 -56°; P2-C4-C6-C7 -54°; C4-C6-C7-C8 104°; C9-C10-N11-O12 165°,0.00
2,C1-P2-C4-O5 153°; P2-C4-O5-H31 56°; P2-C4-C6-C7 64°; C4-C6-C7-C8 84°; C9-C10-N11-O12 3°,1.90
3,C1-P2-C4-O5 -32°; P2-C4-O5-H31 -59°; P2-C4-C6-C7 -56°; C4-C6-C7-C8 -75°; C9-C10-N11-O12 -8°,4.26
4,C1-P2-C4-O5 177°; P2-C4-O5-H31 -42°; P2-C4-C6-C7 178°; C4-C6-C7-C8 -106°; C9-C10-N11-O12 -10°,4.39
5,C1-P2-C4-O5 -47°; P2-C4-O5-H31 -171°; P2-C4-C6-C7 64°; C4-C6-C7-C8 112°; C9-C10-N11-O12 168°,12.13